Calculated conformers (gas phase, atoms numbered as in the SMILES, hydrogens last, from a machine-learned potential, ±0.1 kcal/mol)

c1nncc2c1CC[C@@H](C[C@@H]1C[C@@H]3CCCC[C@@H]3CN1)C2

| conformer | shape | ΔE (kcal/mol) |
| --- | --- | --- |
| 1 | C8-C9-C10-C11 -69°; C9-C10-C11-C12 -157° | 0.00 |
| 2 | C8-C9-C10-C11 175°; C9-C10-C11-C12 178° | 1.55 |
| 3 | C8-C9-C10-C11 177°; C9-C10-C11-C12 179° | 1.56 |
| 4 | C8-C9-C10-C11 178°; C9-C10-C11-C12 -178° | 1.95 |
| 5 | C8-C9-C10-C11 -62°; C9-C10-C11-C12 -56° | 1.95 |

c1nncc2c1CC[C@@H](C[C@@H]1C[C@H]3CCCC[C@H]3CN1)C2

| conformer | shape | ΔE (kcal/mol) |
| --- | --- | --- |
| 1 | C8-C9-C10-C11 177°; C9-C10-C11-C12 179°; C10 on C11 equatorial; C14 on C13 axial; C17 on C18 equatorial; C12 on C13 equatorial; C19 on C18 axial | 0.00 |
| 2 | C8-C9-C10-C11 -71°; C9-C10-C11-C12 -160°; C10 on C11 equatorial; C14 on C13 axial; C17 on C18 equatorial; C12 on C13 equatorial; C19 on C18 axial | 1.69 |
| 3 | C8-C9-C10-C11 50°; C9-C10-C11-C12 -168°; C10 on C11 equatorial; C14 on C13 axial; C17 on C18 equatorial; C12 on C13 equatorial; C19 on C18 axial | 1.77 |
| 4 | C8-C9-C10-C11 -142°; C9-C10-C11-C12 -60°; C10 on C11 equatorial; C14 on C13 axial; C17 on C18 equatorial; C12 on C13 equatorial; C19 on C18 axial | 2.92 |
| 5 | C8-C9-C10-C11 -96°; C9-C10-C11-C12 57°; C10 on C11 equatorial; C14 on C13 axial; C17 on C18 equatorial; C12 on C13 equatorial; C19 on C18 axial | 3.32 |

c1nncc2c1CC[C@@H](C[C@H]1C[C@@H]3CCCC[C@H]3CN1)C2

| conformer | shape | ΔE (kcal/mol) |
| --- | --- | --- |
| 1 | C8-C9-C10-C11 -57°; C9-C10-C11-C12 -171° | 0.00 |
| 2 | C8-C9-C10-C11 -66°; C9-C10-C11-C12 175° | 4.16 |
| 3 | C8-C9-C10-C11 -179°; C9-C10-C11-C12 57° | 4.52 |
| 4 | C8-C9-C10-C11 180°; C9-C10-C11-C12 56° | 4.62 |
| 5 | C8-C9-C10-C11 -180°; C9-C10-C11-C12 52° | 5.14 |

CN(C)C[C@@H](O)CF

| conformer | shape | ΔE (kcal/mol) |
| --- | --- | --- |
| 1 | C1-N2-C4-C5 -163°; N2-C4-C5-O6 49°; C4-C5-O6-H18 -30°; C4-C5-C7-F8 66°; hydrogen bond O6-H···N2 2.13 Å | 0.00 |
| 2 | C1-N2-C4-C5 -103°; N2-C4-C5-O6 -53°; C4-C5-O6-H18 43°; C4-C5-C7-F8 56°; hydrogen bond O6-H···N2 2.21 Å | 1.42 |
| 3 | C1-N2-C4-C5 -71°; N2-C4-C5-O6 -176°; C4-C5-O6-H18 175°; C4-C5-C7-F8 -176° | 1.48 |
| 4 | C1-N2-C4-C5 -98°; N2-C4-C5-O6 -53°; C4-C5-O6-H18 44°; C4-C5-C7-F8 169°; hydrogen bond O6-H···N2 2.24 Å | 3.52 |
| 5 | C1-N2-C4-C5 -172°; N2-C4-C5-O6 62°; C4-C5-O6-H18 173°; C4-C5-C7-F8 -179° | 3.90 |